# Calculated bonds broken and formed (isolated molecules, 298.15 K, bond dissociation enthalpies in kcal/mol, machine-learned potential, ±0.6 kcal/mol)

CC(=O)Oc1ccnc(OC(C)=O)c1 + N (ammonia) -> CC(=O)ON + CC(=O)Oc1ccccn1 (2-acetoxypyridine); broken O-C in CC(=O)Oc1ccnc(OC(C)=O)c1 99.9, N-H in N (ammonia) 107.2; formed O-N in CC(=O)ON 57.0, C-H in CC(=O)Oc1ccccn1 (2-acetoxypyridine) 112.6; ΔH 207.1 - 169.6 = 37.5 kcal/mol

N#CC(O)(Cc1cccs1)c1ccco1 + S (hydrogen sulfide) -> Sc1ccco1 (2-mercaptofuran) + N#CC(O)Cc1cccs1; broken C-C in N#CC(O)(Cc1cccs1)c1ccco1 97.9, S-H in S (hydrogen sulfide) 90.9; formed C-S in Sc1ccco1 (2-mercaptofuran) 94.8, C-H in N#CC(O)Cc1cccs1 87.2; ΔH 188.8 - 182.0 = 6.8 kcal/mol

OC1CCCC(Br)O1 + C (methane) -> CC1CCCC(Br)O1 + O (water); broken C-O in OC1CCCC(Br)O1 100.2, C-H in C (methane) 104.7; formed C-C in CC1CCCC(Br)O1 90.6, O-H in O (water) 118.6; ΔH 204.9 - 209.2 = -4.3 kcal/mol